## Bond lengths and angles of CO/C(CCC(C)=O)=N\CCC(=O)O, calculated (gas phase, atoms numbered as in the SMILES, hydrogens last)

bond,length (Å)
C1-O2,1.427
O2-C3,1.351
C3-C4,1.499
C4-C5,1.515
C5-C6,1.513
C6-C7,1.505
C6=O8,1.212
C3=N9,1.269
N9-C10,1.460
C10-C11,1.525
C11-C12,1.520
C12=O13,1.202
C12-O14,1.342
C1-H15,1.088
C1-H16,1.088
C1-H17,1.084
C4-H18,1.091
C4-H19,1.091
C5-H20,1.092
C5-H21,1.092
C7-H22,1.085
C7-H23,1.091
C7-H24,1.090
C10-H25,1.091
C10-H26,1.093
C11-H27,1.093
C11-H28,1.087
O14-H29,0.983

angle,value (degrees)
C1-O2-C3,119.6
O2-C3-C4,118.9
O2-C3-N9,119.5
C4-C3-N9,121.6
C3-C4-C5,113.0
C4-C5-C6,112.1
C5-C6-C7,116.1
C5-C6-O8,121.7
C7-C6-O8,122.2
C3-N9-C10,119.1
N9-C10-C11,109.7
C10-C11-C12,115.4
C11-C12-O13,123.0
C11-C12-O14,115.5